Distorted molecules: calculated forces (eV/Å, ±0.009) and positions (Å); atoms in the order of the SMILES, hydrogens last

BrC1=CCC1

Energy above the relaxed shape: 0.279 eV

Forces:
Br1 -1.371 -1.788 0.195
C2 3.541 2.803 -0.827
C3 -2.562 1.155 1.216
C4 -1.129 -2.126 0.241
C5 1.227 -1.036 1.016
H6 0.710 -0.658 -0.487
H7 0.164 0.404 -0.226
H8 0.320 0.475 0.164
H9 -0.912 0.710 -0.473
H10 0.011 0.063 -0.820

Positions:
Br1 -1.523 -2.404 0.101
C2 -0.530 -0.939 -0.021
C3 0.721 -0.700 -0.558
C4 0.714 0.803 -0.143
C5 -0.715 0.495 0.485
H6 1.409 -1.290 -1.091
H7 0.691 1.496 -0.961
H8 1.460 0.999 0.604
H9 -1.530 1.004 0.052
H10 -0.756 0.564 1.598

C=C([SiH3])CO/C=C/[Si](C)(C)C

Energy above the relaxed shape: 4.438 eV

Forces:
C1 -2.915 -2.246 1.384
C2 -1.479 -1.130 -3.731
Si3 0.583 -1.195 4.279
C4 -0.720 3.588 6.278
O5 1.142 -1.903 3.880
C6 0.066 0.364 -9.056
C7 2.244 -0.696 1.304
Si8 0.696 2.431 3.155
C9 2.999 -1.012 4.154
C10 -4.165 0.235 1.094
C11 3.865 -4.358 -5.072
H12 2.555 0.764 -0.205
H13 0.417 1.152 -0.209
H14 0.928 0.172 -1.689
H15 -1.272 0.855 -1.712
H16 -0.336 -0.054 0.083
H17 -0.140 0.107 -1.676
H18 1.067 -1.330 -0.578
H19 -2.374 1.887 1.470
H20 0.922 -0.455 -1.014
H21 -2.948 -0.972 -0.907
H22 0.416 0.228 -0.118
H23 0.025 1.024 -3.436
H24 0.767 0.588 -2.122
H25 0.867 -1.772 0.359
H26 1.358 0.592 0.605
H27 -0.195 -0.980 2.199
H28 -0.417 2.818 -0.267
H29 -3.953 1.297 1.547

Positions:
C1 -2.251 -0.231 2.597
C2 -1.076 -0.877 2.754
Si3 -0.947 -2.612 2.032
C4 0.150 -0.103 2.715
O5 1.224 -0.490 2.008
C6 1.300 -0.126 0.818
C7 0.300 0.511 0.035
Si8 0.555 0.784 -1.867
C9 0.288 2.684 -2.104
C10 2.359 0.284 -2.421
C11 -0.868 -0.009 -2.593
H12 -3.309 -0.778 2.589
H13 -2.424 0.785 2.852
H14 -0.379 -2.829 0.785
H15 0.000 -3.401 3.179
H16 -2.266 -3.233 2.004
H17 0.493 -0.157 3.833
H18 -0.170 1.005 2.661
H19 2.244 -0.698 0.257
H20 -0.586 0.902 0.618
H21 1.292 3.173 -1.546
H22 -0.678 3.035 -1.737
H23 0.526 2.879 -3.064
H24 2.290 0.465 -3.436
H25 2.232 -0.742 -2.261
H26 3.018 0.814 -1.816
H27 -0.771 0.282 -3.764
H28 -0.768 -1.219 -2.527
H29 -1.793 0.275 -2.394

C=CCC(=O)/N=C\C#CC

Energy above the relaxed shape: 0.698 eV

Forces:
C1 -0.031 0.011 0.005
C2 -0.001 -0.039 0.004
C3 0.011 0.032 0.017
C4 0.125 0.027 0.021
O5 -0.093 -0.013 -0.037
N6 -0.361 0.222 0.368
C7 -0.004 1.857 0.792
C8 1.798 -13.532 -6.947
C9 -1.424 11.260 5.698
C10 0.015 0.030 -0.024
H11 0.012 -0.006 -0.006
H12 0.012 0.013 -0.004
H13 -0.004 0.001 -0.001
H14 -0.005 -0.010 -0.008
H15 -0.004 0.001 -0.002
H16 -0.029 0.126 0.080
H17 0.001 0.005 0.026
H18 0.007 0.009 0.005
H19 -0.026 0.006 0.012

Positions:
C1 1.133 1.792 -1.902
C2 1.543 0.531 -1.787
C3 0.610 -0.625 -1.624
C4 0.938 -1.469 -0.412
O5 1.948 -1.369 0.239
N6 -0.011 -2.484 -0.158
C7 -0.959 -2.247 0.663
C8 -1.166 -0.916 1.385
C9 -1.290 0.070 1.883
C10 -1.432 1.366 2.533
H11 0.081 2.046 -1.875
H12 1.837 2.601 -2.024
H13 2.600 0.300 -1.799
H14 0.655 -1.295 -2.487
H15 -0.425 -0.290 -1.544
H16 -1.672 -3.040 0.857
H17 -1.864 2.088 1.844
H18 -2.078 1.291 3.405
H19 -0.458 1.735 2.848